## Heats of reaction, calculated (gas phase, 298.15 K, ±0.6 kcal/mol)

{"reaction": "CC(C)CC(N)CC(=O)O + methane, C → CCC(C)C + NCCC(=O)O", "type": "exchange of groups with methane", "heat_of_reaction_kcal_per_mol": 5.9, "delta_g_kcal_per_mol": 2.5, "log10_k": -1.9}